# Bonds broken and formed (computed, isolated molecules, 298.15 K, bond dissociation enthalpies in kJ/mol, machine-learned potential, ±2 kJ/mol)

CC(C)c1coc(C2CC2)n1 + Cl → CC(Cl)c1coc(C2CC2)n1 + C; broken C-C in CC(C)c1coc(C2CC2)n1 325.0, Cl-H in Cl 431.1; formed C-Cl in CC(Cl)c1coc(C2CC2)n1 304.9, C-H in C 438.0; ΔH 756.1 - 742.9 = 13.2 kJ/mol